Calculated conformers (gas phase, atoms numbered as in the SMILES, hydrogens last, machine-learned potential, ±0.4 kJ/mol)

**C=C[C@@H]1CC[C@@H](C2CC2)CC1**

conformer,shape,ΔE (kJ/mol)
1,C1-C2-C3-C4 -119°; C5-C6-C7-C8 -83°; C2 on C3 equatorial; C7 on C6 equatorial,0.00
2,C1-C2-C3-C4 -120°; C5-C6-C7-C8 152°; C2 on C3 equatorial; C7 on C6 equatorial,7.05
3,C1-C2-C3-C4 1°; C5-C6-C7-C8 45°; C2 on C3 equatorial; C7 on C6 equatorial,8.52
4,C1-C2-C3-C4 -115°; C5-C6-C7-C8 -81°,28.00
5,C1-C2-C3-C4 -2°; C5-C6-C7-C8 -81°,29.54

**CC(C)(C)[C@H](O)CC(=O)CC1CC1**

conformer,shape,ΔE (kJ/mol)
1,C1-C2-C5-O6 62°; C2-C5-O6-H24 173°; C2-C5-C7-C8 -176°; C5-C7-C8-O9 -12°; C7-C8-C10-C11 172°; hydrogen bond O6-H···O9 2.04 Å,0.00
2,C1-C2-C5-O6 -60°; C2-C5-O6-H24 173°; C2-C5-C7-C8 -177°; C5-C7-C8-O9 -10°; C7-C8-C10-C11 -85°; hydrogen bond O6-H···O9 2.03 Å,0.18
3,C1-C2-C5-O6 -176°; C2-C5-O6-H24 172°; C2-C5-C7-C8 -176°; C5-C7-C8-O9 -8°; C7-C8-C10-C11 -77°; hydrogen bond O6-H···O9 2.05 Å,0.35
4,C1-C2-C5-O6 61°; C2-C5-O6-H24 175°; C2-C5-C7-C8 -176°; C5-C7-C8-O9 -14°; C7-C8-C10-C11 175°; hydrogen bond O6-H···O9 2.01 Å,0.75
5,C1-C2-C5-O6 60°; C2-C5-O6-H24 173°; C2-C5-C7-C8 -176°; C5-C7-C8-O9 -11°; C7-C8-C10-C11 59°; hydrogen bond O6-H···O9 2.03 Å,0.82

**N#Cc1ccc(C(=O)CCF)cc1**

conformer,shape,ΔE (kJ/mol)
1,C5-C6-C7-O8 0°; C6-C7-C9-C10 180°; C7-C9-C10-F11 180°,0.00
2,C5-C6-C7-O8 -6°; C6-C7-C9-C10 -166°; C7-C9-C10-F11 73°,2.77
3,C5-C6-C7-O8 15°; C6-C7-C9-C10 -101°; C7-C9-C10-F11 68°,2.93

**COC(=O)[C@H]1CCNC[C@H]([N+](=O)[O-])[C@@H]1N**

conformer,shape,ΔE (kJ/mol)
1,C1-O2-C3-O4 0°; O2-C3-C5-C6 95°; C9-C10-N11-O12 -53°; C10-C14-N15-H29 163°; hydrogen bond N15-H···O4 2.21 Å,0.00
2,C1-O2-C3-O4 -1°; O2-C3-C5-C6 47°; C9-C10-N11-O12 -97°; C10-C14-N15-H29 66°,2.26
3,C1-O2-C3-O4 -1°; O2-C3-C5-C6 43°; C9-C10-N11-O12 -131°; C10-C14-N15-H29 163°,3.56
4,C1-O2-C3-O4 0°; O2-C3-C5-C6 -64°; C9-C10-N11-O12 91°; C10-C14-N15-H29 160°,7.78
5,C1-O2-C3-O4 -1°; O2-C3-C5-C6 100°; C9-C10-N11-O12 -57°; C10-C14-N15-H29 -62°,9.89

**COC(=O)[C@H]1CCNC[C@@H]([N+](=O)[O-])[C@H]1N**

conformer,shape,ΔE (kJ/mol)
1,C1-O2-C3-O4 1°; O2-C3-C5-C6 104°; C9-C10-N11-O12 96°; C10-C14-N15-H29 174°; hydrogen bond N15-H···O4 2.18 Å,0.00
2,C1-O2-C3-O4 1°; O2-C3-C5-C6 78°; C9-C10-N11-O12 52°; C10-C14-N15-H29 -53°; hydrogen bond N15-H···O12 2.26 Å,1.36
3,C1-O2-C3-O4 -3°; O2-C3-C5-C6 178°; C9-C10-N11-O12 -126°; C10-C14-N15-H29 -64°,6.28
4,C1-O2-C3-O4 0°; O2-C3-C5-C6 -115°; C9-C10-N11-O12 -85°; C10-C14-N15-H29 -177°,7.08
5,C1-O2-C3-O4 1°; O2-C3-C5-C6 107°; C9-C10-N11-O12 -73°; C10-C14-N15-H29 -68°; hydrogen bond N15-H···O13 2.25 Å,7.72

**COC(=O)[C@H]1CCNC[C@@H]([N+](=O)[O-])[C@@H]1N**

conformer,shape,ΔE (kJ/mol)
1,C1-O2-C3-O4 0°; O2-C3-C5-C6 98°; C9-C10-N11-O12 -137°; C10-C14-N15-H29 43°; hydrogen bond N15-H···O4 2.28 Å,0.00
2,C1-O2-C3-O4 0°; O2-C3-C5-C6 82°; C9-C10-N11-O12 54°; C10-C14-N15-H29 41°; hydrogen bond N15-H···O4 2.29 Å,0.47
3,C1-O2-C3-O4 2°; O2-C3-C5-C6 87°; C9-C10-N11-O12 -103°; C10-C14-N15-H29 168°,2.90
4,C1-O2-C3-O4 5°; O2-C3-C5-C6 -60°; C9-C10-N11-O12 62°; C10-C14-N15-H29 -56°,4.30
5,C1-O2-C3-O4 -1°; O2-C3-C5-C6 155°; C9-C10-N11-O12 -100°; C10-C14-N15-H29 -165°; hydrogen bond N15-H···O13 2.29 Å,8.62